Acidities, computed (isolated molecules, 298.15 K, from a machine-learned potential, ±2 kJ/mol):

**C=CCNC(=O)NCC(N)=O**

| ion formed | atom | deprotonation enthalpy (kJ/mol) |
| --- | --- | --- |
| C=CCNC(=O)[N-]CC(N)=O | N | 1452 |
| C=CC[N-]C(=O)NCC(N)=O | N | 1454 |
| C=CCNC(=O)NCC([NH-])=O | N | 1463 |
| C=CCNC(=O)N[CH-]C(N)=O | C | 1508 |

**C=CCNC(=O)NCCC**

| ion formed | atom | deprotonation enthalpy (kJ/mol) |
| --- | --- | --- |
| C=CC[N-]C(=O)NCCC | N | 1499 |
| C=CCNC(=O)[N-]CCC | N | 1501 |

**C=CCNC(=O)NCCO**

| ion formed | atom | deprotonation enthalpy (kJ/mol) |
| --- | --- | --- |
| C=CC[N-]C(=O)NCCO | N | 1463 |
| C=CCNC(=O)[N-]CCO | N | 1467 |
| C=CCNC(=O)NCC[O-] | O | 1517 |

**C=CCNC(=O)NCCc1ccccc1**

| ion formed | atom | deprotonation enthalpy (kJ/mol) |
| --- | --- | --- |
| C=CC[N-]C(=O)NCCc1ccccc1 | N | 1487 |
| C=CCNC(=O)[N-]CCc1ccccc1 | N | 1489 |

**C=CCNC(=O)NCNC(C)=O**

| ion formed | atom | deprotonation enthalpy (kJ/mol) |
| --- | --- | --- |
| C=CCNC(=O)NC[N-]C(C)=O | N | 1444 |
| C=CC[N-]C(=O)NCNC(C)=O | N | 1461 |
| C=CCNC(=O)[N-]CNC(C)=O | N | 1475 |
| C=CCNC(=O)NCNC([CH2-])=O | C | 1541 |

**C=CCNC(=O)NCOC**

| ion formed | atom | deprotonation enthalpy (kJ/mol) |
| --- | --- | --- |
| C=CC[N-]C(=O)NCOC | N | 1480 |
| C=CCNC(=O)[N-]COC | N | 1486 |

**C=CCNC(=O)NCOC(C)=O**

| ion formed | atom | deprotonation enthalpy (kJ/mol) |
| --- | --- | --- |
| C=CC[N-]C(=O)NCOC(C)=O | N | 1473 |
| C=CCNC(=O)[N-]COC(C)=O | N | 1474 |
| C=CCNC(=O)NCOC([CH2-])=O | C | 1509 |

**C=CCNC(=O)NCS(C)(=O)=O**

| ion formed | atom | deprotonation enthalpy (kJ/mol) |
| --- | --- | --- |
| C=CCNC(=O)[N-]CS(C)(=O)=O | N | 1429 |
| C=CC[N-]C(=O)NCS(C)(=O)=O | N | 1437 |
| C=CCNC(=O)N[CH-]S(C)(=O)=O | C | 1481 |
| C=CCNC(=O)NCS([CH2-])(=O)=O | C | 1513 |